Calculated enthalpies of homolysis (gas phase, 298.15 K, ±0.6 kcal/mol)

**CP(C)CSSC[SiH3]**

bond  radicals formed                            enthalpy of homolysis (kcal/mol)
C-S   [CH2]P(C)C + [SiH3]CS[S]                   54.7
C-S   CP(C)CS[S] + [CH2][SiH3]                   56.8
S-S   CP(C)C[S] + [SiH3]C[S]                     62.9
C-P   C[P]C + [CH2]SSC[SiH3]                     68.5
C-P   methyl radical ([CH3]) + C[P]CSSC[SiH3]    75.2
C-Si  [CH2]SSCP(C)C + [SiH3]                     81.3
C-H   CP(C)[CH]SSC[SiH3] + hydrogen atom ([H])   90.6
C-H   CP(C)CSS[CH][SiH3] + hydrogen atom ([H])   91.3
Si-H  CP(C)CSSC[SiH2] + hydrogen atom ([H])      91.8
C-H   [CH2]P(C)CSSC[SiH3] + hydrogen atom ([H])  97.8

**CP(C)CSSCc1ccc(N)cc1**

bond  radicals formed                                 enthalpy of homolysis (kcal/mol)
C-S   CP(C)CS[S] + [CH2]c1ccc(N)cc1                   48.3
C-S   [CH2]P(C)C + Nc1ccc(CS[S])cc1                   56.1
S-S   CP(C)C[S] + Nc1ccc(C[S])cc1                     67.2
C-P   C[P]C + [CH2]SSCc1ccc(N)cc1                     69.1
C-P   methyl radical ([CH3]) + C[P]CSSCc1ccc(N)cc1    73.8
C-H   CP(C)CSS[CH]c1ccc(N)cc1 + hydrogen atom ([H])   86.4
N-H   CP(C)CSSCc1ccc([NH])cc1 + hydrogen atom ([H])   90.8
C-H   CP(C)[CH]SSCc1ccc(N)cc1 + hydrogen atom ([H])   91.0
C-H   [CH2]P(C)CSSCc1ccc(N)cc1 + hydrogen atom ([H])  97.5
C-C   [CH2]SSCP(C)C + Nc1cc[c]cc1                     100.7
C-N   CP(C)CSSCc1cc[c]cc1 + amino radical ([NH2])     104.2
C-H   CP(C)CSSCc1[c]cc(N)cc1 + hydrogen atom ([H])    112.4
C-H   CP(C)CSSCc1c[c]c(N)cc1 + hydrogen atom ([H])    112.8

**CS(=O)(=O)CSSCc1ccc([N+](=O)[O-])cc1**

bond  radicals formed                                                 enthalpy of homolysis (kcal/mol)
C-S   CS(=O)(=O)CS[S] + [CH2]c1ccc([N+](=O)[O-])cc1                   51.2
C-S   [CH2]S(C)(=O)=O + O=[N+]([O-])c1ccc(CS[S])cc1                   63.4
C-S   C[S](=O)=O + [CH2]SSCc1ccc([N+](=O)[O-])cc1                     66.8
S-S   CS(=O)(=O)C[S] + O=[N+]([O-])c1ccc(C[S])cc1                     70.4
C-S   methyl radical ([CH3]) + O=[N+]([O-])c1ccc(CSSC[S](=O)=O)cc1    72.8
C-N   CS(=O)(=O)CSSCc1cc[c]cc1 + O=[N+][O-]                           73.9
C-H   CS(=O)(=O)CSS[CH]c1ccc([N+](=O)[O-])cc1 + hydrogen atom ([H])   87.6
C-H   CS(=O)(=O)[CH]SSCc1ccc([N+](=O)[O-])cc1 + hydrogen atom ([H])   95.1
C-C   [CH2]SSCS(C)(=O)=O + O=[N+]([O-])c1cc[c]cc1                     101.2
C-H   [CH2]S(=O)(=O)CSSCc1ccc([N+](=O)[O-])cc1 + hydrogen atom ([H])  104.8
C-H   CS(=O)(=O)CSSCc1[c]cc([N+](=O)[O-])cc1 + hydrogen atom ([H])    114.6
C-H   CS(=O)(=O)CSSCc1c[c]c([N+](=O)[O-])cc1 + hydrogen atom ([H])    115.3